## Electron affinities of radicals (computed, gas phase, 298.15 K, from a machine-learned potential, ±0.5 kcal/mol)

{"radical": "CN(C)c1cnc(C([O])=O)nc1", "anion": "CN(C)c1cnc(C(=O)[O-])nc1", "electron_affinity_kcal_per_mol": 74.4}